# Conformers (calculated, gas phase, atoms numbered as in the SMILES, hydrogens last, ±0.1 kcal/mol)

## O=C[C@@H](Cl)CCC(=O)O

conformer,shape,energy above the lowest (kcal/mol)
1,O1-C2-C3-Cl4 -132°; C2-C3-C5-C6 179°; C3-C5-C6-C7 -66°; C5-C6-C7-O8 1°; C6-C7-O9-H16 -180°,0.00
2,O1-C2-C3-Cl4 -123°; C2-C3-C5-C6 69°; C3-C5-C6-C7 67°; C5-C6-C7-O8 -5°; C6-C7-O9-H16 180°,0.71
3,O1-C2-C3-Cl4 136°; C2-C3-C5-C6 -177°; C3-C5-C6-C7 -67°; C5-C6-C7-O8 -3°; C6-C7-O9-H16 179°,0.99
4,O1-C2-C3-Cl4 148°; C2-C3-C5-C6 66°; C3-C5-C6-C7 70°; C5-C6-C7-O8 2°; C6-C7-O9-H16 -180°,1.06
5,O1-C2-C3-Cl4 135°; C2-C3-C5-C6 60°; C3-C5-C6-C7 -81°; C5-C6-C7-O8 -10°; C6-C7-O9-H16 180°,1.17

## O=C[C@@H](Cl)CO

conformer,shape,energy above the lowest (kcal/mol)
1,O1-C2-C3-Cl4 -131°; C2-C3-C5-O6 66°; C3-C5-O6-H11 -70°; hydrogen bond O6-H···O1 2.19 Å,0.00
2,O1-C2-C3-Cl4 -129°; C2-C3-C5-O6 -58°; C3-C5-O6-H11 68°; hydrogen bond O6-H···O1 2.22 Å,1.43
3,O1-C2-C3-Cl4 -138°; C2-C3-C5-O6 176°; C3-C5-O6-H11 63°,1.46
4,O1-C2-C3-Cl4 121°; C2-C3-C5-O6 57°; C3-C5-O6-H11 69°,2.73
5,O1-C2-C3-Cl4 -7°; C2-C3-C5-O6 172°; C3-C5-O6-H11 60°,3.06

## O=C[C@@H](Cl)Cc1ccc(Cl)cc1

conformer,shape,energy above the lowest (kcal/mol)
1,O1-C2-C3-Cl4 -114°; C2-C3-C5-C6 76°; C3-C5-C6-C7 -98°,0.00
2,O1-C2-C3-Cl4 -117°; C2-C3-C5-C6 78°; C3-C5-C6-C7 -95°,0.01
3,O1-C2-C3-Cl4 -137°; C2-C3-C5-C6 172°; C3-C5-C6-C7 97°,0.07
4,O1-C2-C3-Cl4 -159°; C2-C3-C5-C6 -66°; C3-C5-C6-C7 88°,0.21
5,O1-C2-C3-Cl4 125°; C2-C3-C5-C6 66°; C3-C5-C6-C7 79°,0.59

## O=C[C@@H](F)CC(F)F

conformer,shape,energy above the lowest (kcal/mol)
1,O1-C2-C3-F4 -167°; C2-C3-C5-C6 176°; C3-C5-C6-F7 -180°,0.00
2,O1-C2-C3-F4 173°; C2-C3-C5-C6 -70°; C3-C5-C6-F7 176°,0.54
3,O1-C2-C3-F4 -154°; C2-C3-C5-C6 74°; C3-C5-C6-F7 57°,0.80
4,O1-C2-C3-F4 -163°; C2-C3-C5-C6 163°; C3-C5-C6-F7 -58°,1.24
5,O1-C2-C3-F4 4°; C2-C3-C5-C6 -62°; C3-C5-C6-F7 67°,2.36

## O=C[C@@H](F)COC(F)(F)F

conformer,shape,energy above the lowest (kcal/mol)
1,O1-C2-C3-F4 176°; C2-C3-C5-O6 -55°; C3-C5-O6-C7 -176°; C5-O6-C7-F8 62°,0.00
2,O1-C2-C3-F4 -166°; C2-C3-C5-O6 170°; C3-C5-O6-C7 180°; C5-O6-C7-F8 -59°,0.22
3,O1-C2-C3-F4 -164°; C2-C3-C5-O6 173°; C3-C5-O6-C7 -101°; C5-O6-C7-F8 176°,0.79
4,O1-C2-C3-F4 -135°; C2-C3-C5-O6 83°; C3-C5-O6-C7 -173°; C5-O6-C7-F8 61°,2.28